Enthalpies of homolysis (computed, isolated molecules, 298.15 K, some bonds left out, ±2 kJ/mol)

**CN(C)c1ncccc1Cl**

| bond | radicals formed | enthalpy of homolysis (kJ/mol) |
| --- | --- | --- |
| C-N | [CH3] (methyl radical) + C[N]c1ncccc1Cl | 301.0 |
| C-Cl | CN(C)c1[c]cccn1 + [Cl] (chlorine atom) | 381.8 |
| C-H | [CH2]N(C)c1ncccc1Cl + [H] (hydrogen atom) | 386.6 |
| C-N | C[N]C + Clc1[c]nccc1 | 393.2 |
| C-H | CN(C)c1n[c]ccc1Cl + [H] (hydrogen atom) | 450.0 |
| C-H | CN(C)c1ncc[c]c1Cl + [H] (hydrogen atom) | 474.8 |
| C-H | CN(C)c1nc[c]cc1Cl + [H] (hydrogen atom) | 477.5 |

**CN(C)c1ncccc1O**

| bond | radicals formed | enthalpy of homolysis (kJ/mol) |
| --- | --- | --- |
| C-N | [CH3] (methyl radical) + C[N]c1ncccc1O | 274.6 |
| O-H | CN(C)c1ncccc1[O] + [H] (hydrogen atom) | 335.9 |
| C-H | [CH2]N(C)c1ncccc1O + [H] (hydrogen atom) | 385.1 |
| C-N | C[N]C + Oc1[c]nccc1 | 396.2 |
| C-H | CN(C)c1n[c]ccc1O + [H] (hydrogen atom) | 454.3 |
| C-O | CN(C)c1[c]cccn1 + [OH] (hydroxyl radical) | 457.1 |
| C-H | CN(C)c1nc[c]cc1O + [H] (hydrogen atom) | 474.5 |
| C-H | CN(C)c1ncc[c]c1O + [H] (hydrogen atom) | 477.9 |

**COC(=O)c1cccnc1C#N**

| bond | radicals formed | enthalpy of homolysis (kJ/mol) |
| --- | --- | --- |
| C-O | [CH3] (methyl radical) + N#Cc1ncccc1C([O])=O | 374.9 |
| C-H | [CH2]OC(=O)c1cccnc1C#N + [H] (hydrogen atom) | 418.3 |
| C-O | C[O] (methoxy radical) + N#Cc1ncccc1[C]=O | 421.4 |
| C-C | CO[C]=O + N#Cc1[c]cccn1 | 440.9 |
| C-H | COC(=O)c1cc[c]nc1C#N + [H] (hydrogen atom) | 453.3 |
| C-H | COC(=O)c1c[c]cnc1C#N + [H] (hydrogen atom) | 477.7 |
| C-H | COC(=O)c1[c]ccnc1C#N + [H] (hydrogen atom) | 480.5 |
| C-C | COC(=O)c1[c]nccc1 + [C]#N | 515.5 |

**COC(=O)c1cccnc1C(C)=O**

| bond | radicals formed | enthalpy of homolysis (kJ/mol) |
| --- | --- | --- |
| C-C | COC(=O)c1cccnc1[C]=O + [CH3] (methyl radical) | 347.4 |
| C-O | [CH3] (methyl radical) + CC(=O)c1ncccc1C([O])=O | 372.9 |
| C-C | COC(=O)c1[c]nccc1 + C[C]=O (acetyl radical) | 374.0 |
| C-H | [CH2]C(=O)c1ncccc1C(=O)OC + [H] (hydrogen atom) | 399.9 |
| C-H | [CH2]OC(=O)c1cccnc1C(C)=O + [H] (hydrogen atom) | 418.2 |
| C-C | CO[C]=O + CC(=O)c1[c]cccn1 | 435.2 |
| C-H | COC(=O)c1cc[c]nc1C(C)=O + [H] (hydrogen atom) | 451.9 |
| C-H | COC(=O)c1[c]ccnc1C(C)=O + [H] (hydrogen atom) | 474.7 |
| C-H | COC(=O)c1c[c]cnc1C(C)=O + [H] (hydrogen atom) | 476.2 |